**Heats of reaction (computed, isolated molecules, 298.15 K, machine-learned potential, ±0.6 kcal/mol)**

reaction: heat of reaction (kcal/mol)
CCC(Cl)S(C)=O + chlorine (ClCl) → CC(Cl)C(Cl)S(C)=O + hydrogen chloride (Cl): -28.3